# Reaction enthalpies from bond strengths, computed (isolated molecules, 298.15 K, bond dissociation enthalpies in kcal/mol, machine-learned potential, ±0.4 kcal/mol)

[N-]=[N+]=CC(=O)CCl + O → [N-]=[N+]=CC(=O)O + CCl
Broken: C-C in [N-]=[N+]=CC(=O)CCl 80.3, O-H in O 118.6
Formed: C-O in [N-]=[N+]=CC(=O)O 106.4, C-H in CCl 99.1
ΔH = 198.9 - 205.5 = -6.6 kcal/mol

O=C(CCl)NO + C → CO + NC(=O)CCl
Broken: O-N in O=C(CCl)NO 72.1, C-H in C 104.7
Formed: O-C in CO 91.8, N-H in NC(=O)CCl 115.0
ΔH = 176.8 - 206.8 = -30.0 kcal/mol